Proton affinities, computed (gas phase, 298.15 K, ±2 kJ/mol)

**Nc1ccnc(Cl)c1**

ion formed          atom  proton affinity (kJ/mol)
Nc1cc[nH+]c(Cl)c1   N     954.1
[NH3+]c1ccnc(Cl)c1  N     819.5

**COC1CCC(Cl)C1**

ion formed         atom  proton affinity (kJ/mol)
C[OH+]C1CCC(Cl)C1  O     850.0

**C=CCNC=CN(C)C**

ion formed          atom  proton affinity (kJ/mol)
C=CCNC=C[NH+](C)C   N     969.8
C=CC[NH2+]C=CN(C)C  N     957.4

**O=[N+]([O-])c1nc(F)cs1**

ion formed                  atom  proton affinity (kJ/mol)
O=[N+]([O-])c1[nH+]c(F)cs1  N     799.7

**COC(=O)C(O)CC=O**

ion formed            atom  proton affinity (kJ/mol)
COC(=[OH+])C(O)CC=O   O     855.3
COC(=O)C([OH2+])CC=O  O     833.2

**CB(C)CCC(=O)O**

ion formed         atom  proton affinity (kJ/mol)
CB(C)CCC(O)=[OH+]  O     798.3

**ON=CC1(Cl)CO1**

ion formed          atom  proton affinity (kJ/mol)
O[NH+]=CC1(Cl)CO1   N     825.2
ON=CC1(Cl)C[OH+]1   O     775.9
[OH2+]N=CC1(Cl)CO1  O     725.7

**CC(=NO)OC(F)(F)F**

ion formed             atom  proton affinity (kJ/mol)
CC(=[NH+]O)OC(F)(F)F   N     831.9
CC(=N[OH2+])OC(F)(F)F  O     733.4
CC(=NO)[OH+]C(F)(F)F   O     688.3